## Conformers, calculated (gas phase, atoms numbered as in the SMILES, hydrogens last, ±0.4 kJ/mol)

### C1CC[C@H]2N[C@@H]3OCC[C@H]3[C@H]2C1

conformer,shape,ΔE (kJ/mol)
1,N5 on C4 axial; C10 on C11 equatorial,0.0
2,differs in other angles,4.5

### C#C/C=C/[C@H]1C[C@H]1CC(=O)O

conformer,shape,ΔE (kJ/mol)
1,C3-C4-C5-C6 151°; C6-C7-C8-C9 152°; C7-C8-C9-O10 17°; C8-C9-O11-H21 -178°,0.0
2,C3-C4-C5-C6 18°; C6-C7-C8-C9 151°; C7-C8-C9-O10 -7°; C8-C9-O11-H21 179°,0.0
3,C3-C4-C5-C6 149°; C6-C7-C8-C9 -93°; C7-C8-C9-O10 -9°; C8-C9-O11-H21 178°,0.8
4,C3-C4-C5-C6 148°; C6-C7-C8-C9 -80°; C7-C8-C9-O10 112°; C8-C9-O11-H21 178°,2.7
5,C3-C4-C5-C6 19°; C6-C7-C8-C9 -85°; C7-C8-C9-O10 -4°; C8-C9-O11-H21 179°,3.2

### C#C/C=C\[C@H]1C[C@H]1CC(=O)O

conformer,shape,ΔE (kJ/mol)
1,C3-C4-C5-C6 150°; C6-C7-C8-C9 -92°; C7-C8-C9-O10 -12°; C8-C9-O11-H21 178°,0.0
2,C3-C4-C5-C6 149°; C6-C7-C8-C9 154°; C7-C8-C9-O10 18°; C8-C9-O11-H21 -178°,0.1
3,C3-C4-C5-C6 150°; C6-C7-C8-C9 -80°; C7-C8-C9-O10 108°; C8-C9-O11-H21 178°,1.5
4,C3-C4-C5-C6 32°; C6-C7-C8-C9 151°; C7-C8-C9-O10 -11°; C8-C9-O11-H21 178°,4.1
5,C3-C4-C5-C6 47°; C6-C7-C8-C9 155°; C7-C8-C9-O10 -96°; C8-C9-O11-H21 -177°,7.4

### COC(=O)[C@H](N)CB(O)O

conformer,shape,ΔE (kJ/mol)
1,C1-O2-C3-O4 0°; O2-C3-C5-N6 159°; C3-C5-N6-H15 161°; C3-C5-C7-B8 61°; C5-C7-B8-O9 -153°; hydrogen bond O10-H···N6 1.93 Å,0.0
2,C1-O2-C3-O4 2°; O2-C3-C5-N6 -135°; C3-C5-N6-H15 62°; C3-C5-C7-B8 73°; C5-C7-B8-O9 -28°; hydrogen bond O9-H···O4 1.84 Å,6.9
3,C1-O2-C3-O4 -1°; O2-C3-C5-N6 -61°; C3-C5-N6-H15 -64°; C3-C5-C7-B8 54°; C5-C7-B8-O9 40°; hydrogen bond N6-H···O9 2.19 Å,16.6
4,C1-O2-C3-O4 0°; O2-C3-C5-N6 -98°; C3-C5-N6-H15 -68°; C3-C5-C7-B8 -61°; C5-C7-B8-O9 1°,38.1